Enthalpies of isomers of C6H7NO3, calculated (gas phase, 298.15 K, from a machine-learned potential, ±0.2 kcal/mol)

isomer	enthalpy above the lowest of these (kcal/mol)
C=C/C=C(\C)C(=O)[N+](=O)[O-]	0.0
C=C/C=C(/C)C(=O)[N+](=O)[O-]	2.4